A distorted molecule: calculated positions (Å), relaxed positions (Å), forces (eV/Å, ±0.009) and work on the way back, half of force times distance (eV); atoms in the order of the SMILES, hydrogens last

C=C/C=C(/O)C(=O)C(C)=O

{"atoms": ["C", "C", "C", "C", "O", "C", "O", "C", "C", "O", "H", "H", "H", "H", "H", "H", "H", "H"],
 "positions": [[-1.785, -1.917, -2.775], [-1.045, -1.234, -1.926], [-1.597, -0.605, -0.576], [-0.925, 0.097, 0.428], [-1.543, 0.522, 1.518], [0.486, 0.413, 0.314], [1.264, -0.093, -0.435], [1.076, 0.977, 1.469], [2.682, 1.258, 1.471], [0.418, 1.507, 2.398], [-1.453, -2.327, -3.587], [-2.826, -1.995, -2.693], [0.058, -1.188, -1.995], [-2.572, -0.721, -0.521], [-1.135, 0.994, 2.093], [3.277, 0.23, 1.471], [2.998, 1.883, 2.316], [2.774, 1.79, 0.58]],
 "relaxed_positions": [[-1.769, -1.806, -2.741], [-0.995, -1.182, -1.838], [-1.561, -0.609, -0.642], [-0.938, 0.051, 0.367], [-1.717, 0.496, 1.388], [0.517, 0.307, 0.411], [1.299, -0.049, -0.454], [1.127, 1.071, 1.605], [2.605, 1.282, 1.543], [0.442, 1.468, 2.529], [-1.348, -2.237, -3.636], [-2.838, -1.896, -2.596], [0.069, -1.102, -1.998], [-2.635, -0.709, -0.519], [-1.152, 0.942, 2.039], [3.111, 0.319, 1.491], [2.921, 1.836, 2.421], [2.863, 1.817, 0.631]],
 "forces": [[-1.883, 2.102, 3.464], [1.528, 1.546, 3.755], [5.318, 0.278, -1.896], [-0.725, -0.642, -2.487], [-7.055, -5.421, -5.694], [-1.526, -2.135, 0.785], [1.536, -0.764, -2.832], [3.006, 5.019, 5.14], [-1.363, -3.444, 1.327], [1.74, -1.048, -1.282], [2.44, -2.263, -4.426], [-1.413, 0.023, 0.529], [-0.901, 0.024, -0.307], [-4.62, -0.527, 0.794], [4.836, 4.673, 5.187], [-1.213, 2.351, -0.275], [-0.542, -0.404, -0.146], [0.839, 0.63, -1.64]],
 "work": [[0.16], [0.244], [0.158], [0.095], [1.054], [0.128], [0.037], [0.662], [0.059], [-0.043], [0.135], [0.035], [-0.003], [0.143], [-0.303], [0.203], [0.023], [0.004]]}

Sum of the work: 2.791 eV. Energy above the relaxed shape: 2.769 eV